## Vibrations (computed, isolated molecules, harmonic)

### N[C@H]1CC[C@H]1c1ccc(C(F)(F)F)cc1, C11H12F3N

Harmonic vibrations (cm^-1): 6, 38, 53, 111, 126, 170, 223, 256, 282, 292, 367, 388, 408, 417, 432, 484, 544, 585, 601, 622, 642, 680, 742, 752, 767, 807, 837, 855, 858, 900, 948, 970, 977, 992, 1003, 1016, 1037, 1076, 1094, 1135, 1147, 1175, 1178, 1205, 1210, 1224, 1228, 1258, 1265, 1278, 1297, 1331, 1344, 1360, 1380, 1430, 1449, 1490, 1510, 1560, 1625, 1663, 1667, 3062, 3067, 3073, 3081, 3121, 3134, 3178, 3194, 3208, 3211, 3497, 3587
Zero-point energy: 563.3 kJ/mol
Entropy at 298.15 K (vibrations below 60 cm^-1 counted as 60): 477.6 J/(mol K)
Rotational constants (GHz): 1.521, 0.280, 0.274

### N[C@H]1CC[C@H]1c1ccc(Cl)cc1, C10H12ClN

Harmonic vibrations (cm^-1): 41, 62, 120, 154, 206, 280, 289, 318, 342, 393, 417, 443, 480, 561, 628, 641, 686, 739, 753, 788, 833, 843, 855, 899, 947, 964, 971, 982, 1003, 1017, 1034, 1075, 1122, 1129, 1148, 1179, 1201, 1221, 1225, 1257, 1265, 1277, 1296, 1310, 1331, 1375, 1429, 1438, 1490, 1510, 1532, 1616, 1645, 1663, 3060, 3065, 3072, 3079, 3120, 3133, 3174, 3192, 3210, 3212, 3494, 3583
Zero-point energy: 525.3 kJ/mol
Entropy at 298.15 K (vibrations below 60 cm^-1 counted as 60): 430.0 J/(mol K)
Rotational constants (GHz): 2.093, 0.402, 0.387

### N[C@H]1CC[C@@H]1c1ccc(Cl)cc1, C10H12ClN

Harmonic vibrations (cm^-1): 32, 68, 100, 156, 216, 230, 273, 300, 341, 386, 414, 456, 474, 521, 581, 640, 684, 732, 778, 802, 839, 851, 855, 919, 942, 965, 972, 993, 1007, 1037, 1056, 1097, 1118, 1125, 1164, 1185, 1197, 1216, 1242, 1247, 1260, 1274, 1302, 1312, 1330, 1371, 1428, 1435, 1487, 1509, 1533, 1616, 1648, 1658, 3015, 3052, 3060, 3067, 3119, 3133, 3178, 3186, 3210, 3211, 3497, 3585
Zero-point energy: 524.5 kJ/mol
Entropy at 298.15 K (vibrations below 60 cm^-1 counted as 60): 433.7 J/(mol K)
Rotational constants (GHz): 2.338, 0.368, 0.326

### N[C@H]1CC[C@@H]1c1cccs1, C8H11NS

Harmonic vibrations (cm^-1): 20, 92, 119, 196, 246, 276, 352, 376, 426, 524, 572, 593, 641, 692, 706, 761, 803, 825, 839, 864, 895, 912, 937, 953, 992, 1023, 1060, 1097, 1101, 1176, 1186, 1217, 1228, 1244, 1247, 1258, 1283, 1301, 1345, 1407, 1433, 1486, 1489, 1510, 1578, 1659, 3040, 3054, 3062, 3068, 3126, 3136, 3205, 3223, 3254, 3499, 3589
Zero-point energy: 461.7 kJ/mol
Entropy at 298.15 K (vibrations below 60 cm^-1 counted as 60): 400.1 J/(mol K)
Rotational constants (GHz): 2.391, 0.722, 0.684

### NC[C@H]1CC[C@@H]1C1CCC1, C9H17N

Harmonic vibrations (cm^-1): 65, 84, 104, 132, 166, 200, 245, 289, 328, 403, 430, 451, 598, 656, 758, 786, 812, 858, 873, 889, 912, 934, 941, 956, 957, 1002, 1005, 1035, 1063, 1093, 1108, 1133, 1139, 1160, 1201, 1214, 1225, 1246, 1257, 1258, 1260, 1262, 1267, 1277, 1289, 1290, 1320, 1356, 1392, 1398, 1421, 1482, 1486, 1490, 1496, 1508, 1518, 1664, 3004, 3018, 3027, 3030, 3040, 3051, 3053, 3053, 3067, 3071, 3106, 3110, 3113, 3122, 3130, 3497, 3581
Zero-point energy: 653.3 kJ/mol
Entropy at 298.15 K (vibrations below 60 cm^-1 counted as 60): 420.8 J/(mol K)
Rotational constants (GHz): 1.858, 0.959, 0.669

### NC[C@H]1CC[C@H]1CC(=O)O, C7H13NO2

Harmonic vibrations (cm^-1): 59, 85, 98, 163, 190, 224, 251, 297, 334, 352, 448, 506, 552, 629, 651, 676, 783, 799, 860, 885, 900, 922, 952, 987, 1018, 1036, 1076, 1098, 1118, 1156, 1178, 1188, 1220, 1239, 1264, 1268, 1275, 1290, 1311, 1322, 1374, 1384, 1434, 1441, 1460, 1486, 1507, 1524, 1656, 1810, 2978, 3035, 3041, 3058, 3062, 3067, 3076, 3110, 3112, 3128, 3498, 3587, 3777
Zero-point energy: 528.0 kJ/mol
Entropy at 298.15 K (vibrations below 60 cm^-1 counted as 60): 416.8 J/(mol K)
Rotational constants (GHz): 2.100, 0.963, 0.798